Distorted molecules: computed forces (eV/Å, ±0.009) and positions (Å); atoms in the order of the SMILES, hydrogens last

# C/N=C(/C)C(C)(C)C

Energy above the relaxed shape: 3.320 eV

C1: force (1.030, -10.479, -0.393); at (-1.971, -1.484, 0.439)
N2: force (-0.736, 4.938, 1.012); at (-1.853, -0.229, 0.709)
C3: force (2.814, 3.575, -1.756); at (-0.857, 0.451, 0.432)
C4: force (-2.958, -3.430, 1.049); at (-0.915, 2.025, 0.734)
C5: force (-4.043, 0.423, -3.425); at (0.576, -0.008, -0.194)
C6: force (-1.477, -0.088, -3.378); at (1.342, 1.200, -0.741)
C7: force (-6.073, 1.378, 5.800); at (0.429, -1.060, -1.581)
C8: force (0.773, -3.142, 3.477); at (1.300, -0.580, 0.881)
H9: force (-0.201, 1.064, 1.425); at (-2.116, -1.844, -0.646)
H10: force (0.501, 0.687, -1.047); at (-2.732, -2.010, 1.098)
H11: force (-2.249, 2.072, -0.577); at (-0.949, -2.248, 0.713)
H12: force (-0.219, 0.694, -1.000); at (-0.699, 2.636, -0.093)
H13: force (1.157, 0.106, -1.402); at (-1.889, 2.184, 1.314)
H14: force (2.073, 0.719, 1.734); at (-0.186, 2.146, 1.444)
H15: force (0.272, -0.555, 0.227); at (2.276, 0.934, -1.225)
H16: force (0.717, -0.984, 2.134); at (0.795, 1.736, -1.653)
H17: force (0.264, 1.454, 1.314); at (1.578, 1.890, -0.003)
H18: force (0.743, 0.871, -1.330); at (0.045, -2.008, -1.106)
H19: force (5.326, -0.350, -2.350); at (1.357, -0.961, -1.828)
H20: force (0.330, -0.722, -0.344); at (-0.306, -0.489, -2.158)
H21: force (0.598, 0.175, 0.033); at (1.379, 0.131, 1.699)
H22: force (1.405, 0.035, 0.113); at (2.234, -0.911, 0.497)
H23: force (-0.050, 1.560, -1.317); at (0.922, -1.537, 1.431)

# C=C(C)C[C@@H]([SiH3])C=O

Energy above the relaxed shape: 0.503 eV

C1: force (3.468, 2.901, 1.756); at (-0.668, 1.459, -1.764)
C2: force (-0.467, -0.873, -1.011); at (0.310, 0.895, -1.015)
C3: force (-0.958, 2.368, -1.889); at (1.494, 1.601, -0.441)
C4: force (-0.375, 0.843, 1.526); at (0.298, -0.615, -0.813)
C5: force (-1.963, 0.100, -0.780); at (0.182, -0.992, 0.699)
Si6: force (1.158, 0.678, 0.790); at (-1.399, -0.167, 1.448)
C7: force (1.177, 2.232, 2.393); at (0.030, -2.466, 0.912)
O8: force (-0.803, -2.476, -2.539); at (-0.173, -3.232, 0.053)
H9: force (-2.122, -1.205, -1.147); at (-1.403, 0.871, -2.145)
H10: force (-0.552, -1.682, 0.043); at (-0.583, 2.581, -1.939)
H11: force (0.430, -0.406, -0.027); at (2.426, 1.202, -0.791)
H12: force (0.225, -0.168, 1.720); at (1.433, 1.604, 0.602)
H13: force (0.080, -1.344, 0.354); at (1.465, 2.699, -0.752)
H14: force (-0.085, -0.208, -0.209); at (-0.542, -1.054, -1.330)
H15: force (0.674, -0.349, -0.574); at (1.210, -1.046, -1.158)
H16: force (0.918, 0.357, 0.415); at (0.961, -0.637, 1.328)
H17: force (-0.009, 0.063, -0.174); at (-1.673, -0.813, 2.760)
H18: force (-0.152, -0.692, -0.108); at (-1.102, 1.300, 1.702)
H19: force (-0.504, -0.171, -0.520); at (-2.553, -0.276, 0.600)
H20: force (-0.142, 0.034, -0.018); at (0.170, -2.800, 1.964)

# NC[C@@H]1C(=O)N[C@@H]1C1CC1

Energy above the relaxed shape: 1.102 eV

N1: force (4.136, 0.940, -1.939); at (0.339, -1.452, -1.770)
C2: force (0.257, 0.099, -0.275); at (-0.551, -0.295, -1.867)
C3: force (0.006, 0.001, -0.012); at (0.037, 0.905, -1.147)
C4: force (-0.010, -0.012, 0.029); at (1.572, 1.004, -1.191)
O5: force (0.015, 0.015, -0.009); at (2.405, 0.992, -2.063)
N6: force (-0.040, -0.007, -0.033); at (1.648, 1.061, 0.169)
C7: force (0.030, 0.007, -0.018); at (0.208, 0.882, 0.405)
C8: force (-0.021, 0.011, 0.017); at (-0.181, -0.357, 1.144)
C9: force (0.023, -0.014, 0.035); at (-0.320, -0.276, 2.639)
C10: force (-0.013, 0.002, -0.016); at (-1.544, -0.392, 1.777)
H11: force (-4.551, -0.933, 2.501); at (1.443, -1.212, -2.449)
H12: force (0.167, -0.038, -0.324); at (-0.095, -2.261, -2.191)
H13: force (-0.035, 0.014, 0.026); at (-0.761, -0.001, -2.900)
H14: force (0.009, -0.088, 0.030); at (-1.505, -0.555, -1.403)
H15: force (0.001, 0.000, 0.004); at (-0.436, 1.824, -1.492)
H16: force (0.021, -0.001, 0.014); at (2.441, 1.012, 0.786)
H17: force (-0.006, 0.007, 0.005); at (-0.238, 1.752, 0.893)
H18: force (0.013, -0.013, -0.008); at (0.193, -1.277, 0.721)
H19: force (-0.003, -0.014, -0.012); at (-0.130, 0.679, 3.109)
H20: force (-0.002, 0.021, -0.016); at (-0.028, -1.136, 3.222)
H21: force (0.002, -0.003, 0.000); at (-2.078, -1.329, 1.775)
H22: force (-0.001, 0.003, 0.003); at (-2.166, 0.486, 1.673)

# O=C(/C=C/C1CCC1)COC(F)(F)F

Energy above the relaxed shape: 2.227 eV

O1: force (-0.003, 0.008, 0.106); at (-1.175, -2.399, -0.915)
C2: force (-0.037, -0.103, -0.213); at (-0.959, -1.795, 0.116)
C3: force (0.322, 0.617, 0.021); at (-0.272, -0.491, 0.176)
C4: force (-1.310, -2.807, -1.782); at (0.148, 0.097, -0.952)
C5: force (1.412, 4.752, 10.170); at (0.812, 1.269, -1.321)
C6: force (0.840, -0.863, -2.377); at (2.192, 1.463, -1.797)
C7: force (0.126, 0.251, 0.150); at (1.771, 2.848, -2.332)
C8: force (-0.723, -0.046, -2.616); at (0.311, 2.465, -2.015)
C9: force (0.000, 0.039, 0.041); at (-1.437, -2.449, 1.400)
O10: force (0.004, 0.003, -0.031); at (-1.133, -1.623, 2.529)
C11: force (-0.002, 0.000, 0.034); at (-1.539, -2.108, 3.709)
F12: force (0.001, -0.003, -0.007); at (-2.863, -2.281, 3.762)
F13: force (0.000, -0.009, -0.012); at (-1.193, -1.250, 4.650)
F14: force (-0.002, 0.003, -0.007); at (-0.986, -3.292, 3.992)
H15: force (0.033, 0.063, 0.021); at (-0.122, -0.031, 1.141)
H16: force (-0.546, -1.009, 0.053); at (-0.036, -0.419, -1.891)
H17: force (-0.301, -1.159, -2.715); at (0.963, 1.832, -0.030)
H18: force (0.959, 0.136, -0.727); at (2.208, 0.719, -2.594)
H19: force (-0.460, -0.191, 0.331); at (3.107, 1.382, -1.213)
H20: force (-0.015, -0.016, 0.033); at (2.021, 3.092, -3.361)
H21: force (-0.021, -0.040, 0.004); at (2.121, 3.647, -1.680)
H22: force (-0.286, 0.797, -0.881); at (-0.164, 1.983, -2.869)
H23: force (-0.002, -0.419, 0.416); at (-0.355, 3.226, -1.618)
H24: force (0.006, 0.000, -0.005); at (-2.513, -2.602, 1.323)
H25: force (0.005, -0.004, -0.006); at (-0.943, -3.415, 1.496)